Heats of reaction (calculated, gas phase, 298.15 K, from a machine-learned potential, ±4 kJ/mol):

reaction: type | reaction enthalpy (kJ/mol) | ΔG (kJ/mol)
CC(=O)Nc1ccc2ccc(C=O)nc2c1 + hydrogen, [H][H] = CC(=O)Nc1ccc2ccc(CO)nc2c1: hydrogenation of the C=O bond | -76 | -40
CC(=O)Nc1ccc2ccc(C=O)nc2c1 + water, O = CC(=O)Nc1ccc2ccc(C(O)O)nc2c1: hydration of the carbonyl group | -26 | 22
CC(=O)Nc1ccc2ccc(CO)cc2n1 + nitric acid, O[N+](=O)[O-] = CC(=O)Nc1ccc2c([N+](=O)[O-])cc(CO)cc2n1 + water, O: nitration of the aromatic ring with nitric acid | -111 | -105
CC(=O)Nc1ccc2ccc(CO)cc2n1 + chlorine, ClCl = CC(=O)Nc1ccc2c(Cl)cc(CO)cc2n1 + hydrogen chloride, Cl: chlorination of the aromatic ring | -122 | -119
CC(=O)Nc1ccc2ccc(Cl)cc2n1 + methane, C = ethane, CC + O=CNc1ccc2ccc(Cl)cc2n1: exchange of groups with methane | 38 | 37
CC(=O)Nc1ccc2ccc(Cl)cc2n1 + nitric acid, O[N+](=O)[O-] = CC(=O)Nc1ccc2cc([N+](=O)[O-])c(Cl)cc2n1 + water, O: nitration of the aromatic ring with nitric acid | -96 | -90